# Vibrations, calculated (isolated molecules, harmonic)

## C[C@@H]1[C@@H](NO)CCN1/C=N\O, C6H13N3O2

Frequencies (harmonic, cm-1): 36, 59, 124, 129, 181, 215, 229, 253, 262, 321, 344, 358, 393, 445, 527, 557, 566, 689, 753, 846, 874, 890, 906, 912, 925, 961, 1017, 1030, 1039, 1051, 1130, 1151, 1154, 1191, 1223, 1243, 1285, 1324, 1327, 1348, 1349, 1372, 1382, 1400, 1406, 1414, 1423, 1480, 1497, 1502, 1504, 1529, 1723, 3034, 3036, 3048, 3050, 3065, 3112, 3117, 3121, 3148, 3172, 3474, 3838, 3856
Zero-point energy: 129.1 kcal/mol
Entropy at 298.15 K (vibrations below 60 cm^-1 counted as 60): 441.4 J/(mol K)
Rotational constants (GHz): 1.774, 0.684, 0.654

## C[C@@H]1[C@H](NO)CCN1/C=N/O, C6H13N3O2

Frequencies (harmonic, cm-1): 39, 88, 117, 131, 165, 204, 246, 268, 280, 288, 330, 348, 376, 396, 447, 468, 595, 608, 720, 803, 850, 884, 917, 954, 963, 988, 1011, 1023, 1053, 1077, 1124, 1162, 1191, 1202, 1241, 1257, 1286, 1287, 1304, 1328, 1366, 1373, 1382, 1392, 1398, 1417, 1478, 1493, 1500, 1505, 1514, 1534, 1694, 3012, 3033, 3046, 3056, 3071, 3091, 3112, 3126, 3132, 3140, 3473, 3837, 3862
Zero-point energy: 128.7 kcal/mol
Entropy at 298.15 K (vibrations below 60 cm^-1 counted as 60): 443.1 J/(mol K)
Rotational constants (GHz): 2.484, 0.555, 0.501

## C[C@@H]1[C@@H](NO)CN[C@@H]2NCC[C@]21/N=N/c1nncc(C(N)=O)n1, C12H19N9O2

Frequencies (harmonic, cm-1): 11, 32, 41, 55, 78, 80, 108, 118, 135, 147, 167, 198, 204, 210, 241, 265, 282, 295, 307, 328, 328, 341, 367, 373, 410, 427, 454, 464, 471, 528, 537, 567, 575, 616, 620, 644, 659, 671, 691, 744, 782, 804, 820, 846, 854, 868, 893, 910, 942, 956, 959, 972, 984, 1004, 1027, 1031, 1047, 1070, 1080, 1085, 1087, 1111, 1123, 1149, 1159, 1163, 1172, 1193, 1202, 1227, 1229, 1252, 1262, 1271, 1301, 1317, 1325, 1340, 1352, 1358, 1370, 1383, 1391, 1392, 1403, 1412, 1419, 1427, 1450, 1484, 1488, 1492, 1503, 1506, 1523, 1532, 1562, 1594, 1598, 1615, 1775, 2925, 3005, 3027, 3035, 3036, 3038, 3066, 3088, 3114, 3114, 3122, 3144, 3232, 3497, 3504, 3562, 3592, 3738, 3836
Zero-point energy: 214.9 kcal/mol
Entropy at 298.15 K (vibrations below 60 cm^-1 counted as 60): 629.5 J/(mol K)
Rotational constants (GHz): 0.370, 0.158, 0.150